Calculated reaction enthalpies from bond strengths (isolated molecules, 298.15 K, bond dissociation enthalpies in kJ/mol, from a machine-learned potential, ±3 kJ/mol)

CN(C[Si](C)(C)C)c1ncnnc1Cl + chlorine (ClCl) -> CN(C[Si](C)(C)CCl)c1ncnnc1Cl + hydrogen chloride (Cl)
Broken: C-H in CN(C[Si](C)(C)C)c1ncnnc1Cl 424.7, Cl-Cl in chlorine (ClCl) 242.0
Formed: C-Cl in CN(C[Si](C)(C)CCl)c1ncnnc1Cl 343.0, H-Cl in hydrogen chloride (Cl) 431.1
ΔH = 666.7 - 774.1 = -107.4 kJ/mol